# Enthalpies of isomers, calculated (gas phase, 298.15 K)

## C8H14N7O5PS (±0.3 kcal/mol)

isomer: ΔH relative to the lowest isomer listed (kcal/mol)
C[P@](c1c(N)c(NN)nn1C(=O)OCC(N)=O)[C@@H](S)[N+](=O)[O-]: 0.0
C[P@](c1c(N)c(NN)nn1C(=O)OCC(N)=O)[C@H](S)[N+](=O)[O-]: 1.1

## C7H15NO3 (±0.5 kcal/mol)

CC(C)(C)CC(O)(O)C(N)=O: 0.0
CC(=O)CCC(O)(O)N(C)C: 22.4
CO[C@](O)(CCN)CC(C)=O: 26.1
CO[C@](O)(CN(C)C)C(C)=O: 40.9
COCCC(=O)[C@H](O)N(C)C: 46.8
CN(C)C[C@H](O)[C@H](O)[C@@H]1CO1: 64.2

## C14H20N2 (±0.3 kcal/mol)

CN(/C=C/C1CCC1)Cc1ccc(N)cc1: 0.0
CN(/C=C\C1CCC1)Cc1ccc(N)cc1: 3.7

## C10H14O2 (±0.5 kcal/mol)

CCc1cccc(OCOC)c1: 0.0
C=C(C)[C@H]1C(=O)OC[C@@H]1C(=C)C: 0.7
O=C[C@H]1CCC(=O)[C@H](C2CC2)C1: 7.7
O=C(/C=C(\O)C1CC1)CC1CC1: 23.6
COC(=O)C=C=CCC1CCC1: 35.8
COC/C=C/C=C\C=C\[C@H]1CO1: 61.8

## C9H13FO (±0.2 kcal/mol)

OCC[C@@H]1C=C[C@H](CF)C=C1: 0.0
OCC[C@@H]1C=C[C@@H](CF)C=C1: 0.8

## C6H11NS2 (±0.19 kcal/mol)

C=C[C@H](CN)S/C=C\S: 0.0
C=C[C@H](CN)S/C=C/S: 1.4

## C8H16S (±0.4 kcal/mol)

C=C(C)CSCC(C)C: 0.0
C=CCSCC(C)(C)C: 1.9
C=CCCSCC(C)C: 5.2
CCCSCC1CCC1: 10.4
CC(C)CSCC1CC1: 10.6
CSCCCC1CCC1: 11.2

## C15H20N6OS2 (±0.3 kcal/mol)

CCOc1nnnc2csc(/C=C/[C@]34C[C@H](N)N[C@H]3CSCN4)c12: 0.0
CCOc1nnnc2csc(/C=C/[C@]34C[C@H](N)N[C@@H]3CSCN4)c12: 2.0
CCOc1nnnc2csc(/C=C/[C@]34C[C@@H](N)N[C@@H]3CSCN4)c12: 5.0
CCOc1nnnc2csc(/C=C\[C@]34C[C@H](N)N[C@H]3CSCN4)c12: 6.3